Calculated positions (bohr), relaxed molecules. Atoms in the order of the SMILES, hydrogens last

**C/N=C(\CC(=O)OC)c1ccc(C#N)cc1**

Bonds of each atom but hydrogen, with their lengths:
C1: N2 2.746, H17 2.061, H18 2.065, H19 2.052
N2: C1 2.746, C3 2.408
C3: N2 2.408, C4 2.874, C9 2.813
C4: C3 2.874, C5 2.858, H20 2.055, H21 2.051
C5: C4 2.858, O6 2.276, O7 2.530
O6: C5 2.276
O7: C5 2.530, C8 2.712
C8: O7 2.712, H22 2.049, H23 2.053, H24 2.052
C9: C3 2.813, C10 2.645, C16 2.640
C10: C9 2.645, C11 2.612, H25 2.040
C11: C10 2.612, C12 2.643, H26 2.041
C12: C11 2.643, C13 2.711, C15 2.631
C13: C12 2.711, N14 2.188
N14: C13 2.188
C15: C12 2.631, C16 2.625, H27 2.043
C16: C9 2.640, C15 2.625, H28 2.042

N2=C3 E: C1 and C9 on opposite sides

C1: at (-2.248, 1.516, -5.544)
N2: at (-0.406, 1.911, -3.546)
C3: at (0.123, 0.123, -2.023)
C4: at (-1.019, -2.512, -2.130)
C5: at (-3.106, -2.865, -0.210)
O6: at (-2.983, -4.208, 1.623)
O7: at (-5.132, -1.469, -0.799)
C8: at (-7.171, -1.642, 0.980)
C9: at (2.023, 0.634, -0.012)
C10: at (3.434, 2.869, -0.103)
C11: at (5.210, 3.402, 1.736)
C12: at (5.596, 1.699, 3.720)
C13: at (7.443, 2.243, 5.628)
N14: at (8.936, 2.686, 7.165)
C15: at (4.195, -0.525, 3.840)
C16: at (2.424, -1.056, 1.976)
H17: at (-4.047, 0.830, -4.810)
H18: at (-1.546, 0.160, -6.934)
H19: at (-2.562, 3.301, -6.507)
H20: at (-1.803, -2.839, -4.001)
H21: at (0.415, -3.930, -1.754)
H22: at (-8.630, -0.395, 0.263)
H23: at (-7.852, -3.575, 1.092)
H24: at (-6.540, -1.035, 2.836)
H25: at (3.104, 4.164, -1.644)
H26: at (6.308, 5.121, 1.654)
H27: at (4.493, -1.830, 5.383)
H28: at (1.339, -2.780, 2.122)

**COc1ccc(N2CCCO2)cc1**

Bonds of each atom but hydrogen, with their lengths:
C1: O2 2.670, H14 2.064, H15 2.051, H16 2.064
O2: C1 2.670, C3 2.575
C3: O2 2.575, C4 2.623, C13 2.638
C4: C3 2.623, C5 2.639, H17 2.040
C5: C4 2.639, C6 2.621, H18 2.039
C6: C5 2.621, N7 2.699, C12 2.648
N7: C6 2.699, C8 2.762, O11 2.685
C8: N7 2.762, C9 2.894, H19 2.052, H20 2.055
C9: C8 2.894, C10 2.891, H21 2.055, H22 2.055
C10: C9 2.891, O11 2.734, H23 2.054, H24 2.060
O11: N7 2.685, C10 2.734
C12: C6 2.648, C13 2.612, H25 2.042
C13: C3 2.638, C12 2.612, H26 2.040

C1: at (7.945, 1.754, -1.745)
O2: at (6.425, -0.357, -2.349)
C3: at (4.144, -0.513, -1.164)
C4: at (3.217, 1.247, 0.546)
C5: at (0.844, 0.898, 1.646)
C6: at (-0.621, -1.192, 1.051)
N7: at (-2.985, -1.666, 2.263)
C8: at (-5.086, -2.209, 0.555)
C9: at (-5.905, 0.387, -0.428)
C10: at (-5.093, 2.126, 1.734)
O11: at (-3.858, 0.514, 3.564)
C12: at (0.349, -2.981, -0.643)
C13: at (2.693, -2.639, -1.743)
H14: at (7.005, 3.522, -2.247)
H15: at (9.659, 1.555, -2.853)
H16: at (8.420, 1.781, 0.263)
H17: at (4.306, 2.893, 1.062)
H18: at (0.152, 2.249, 3.008)
H19: at (-4.499, -3.495, -0.932)
H20: at (-6.572, -3.093, 1.666)
H21: at (-4.899, 0.852, -2.159)
H22: at (-7.925, 0.474, -0.798)
H23: at (-6.666, 2.999, 2.726)
H24: at (-3.789, 3.585, 1.091)
H25: at (-0.709, -4.675, -1.068)
H26: at (3.446, -4.015, -3.048)

**COc1ccc(/C=C(/CF)C2CC2)cc1**

Bonds of each atom but hydrogen, with their lengths:
C1: O2 2.673, H16 2.063, H17 2.063, H18 2.049
O2: C1 2.673, C3 2.567
C3: O2 2.567, C4 2.637, C15 2.629
C4: C3 2.637, C5 2.612, H19 2.042
C5: C4 2.612, C6 2.650, H20 2.047
C6: C5 2.650, C7 2.773, C14 2.633
C7: C6 2.773, C8 2.539, H21 2.054
C8: C7 2.539, C9 2.827, C11 2.812
C9: C8 2.827, F10 2.640, H22 2.057, H23 2.059
F10: C9 2.640
C11: C8 2.812, C12 2.834, C13 2.852, H24 2.047
C12: C11 2.834, C13 2.839, H25 2.040, H26 2.040
C13: C11 2.852, C12 2.839, H27 2.039, H28 2.043
C14: C6 2.633, C15 2.633, H29 2.040
C15: C3 2.629, C14 2.633, H30 2.038

C7=C8 E: C6 and C9 on opposite sides

C1: at (-0.618, -7.923, 4.694)
O2: at (1.211, -7.406, 2.815)
C3: at (1.363, -4.985, 1.976)
C4: at (3.181, -4.523, 0.122)
C5: at (3.480, -2.112, -0.837)
C6: at (1.963, -0.099, -0.018)
C7: at (2.375, 2.427, -1.086)
C8: at (0.675, 4.258, -1.538)
C9: at (1.579, 6.738, -2.549)
F10: at (0.969, 8.660, -0.845)
C11: at (-2.106, 4.081, -1.160)
C12: at (-3.574, 1.800, -1.982)
C13: at (-3.793, 4.217, -3.455)
C14: at (0.185, -0.591, 1.860)
C15: at (-0.127, -3.007, 2.860)
H16: at (-0.250, -6.840, 6.411)
H17: at (-2.520, -7.504, 4.015)
H18: at (-0.463, -9.925, 5.100)
H19: at (4.338, -6.075, -0.527)
H20: at (4.904, -1.772, -2.268)
H21: at (4.325, 2.833, -1.587)
H22: at (3.620, 6.757, -2.801)
H23: at (0.646, 7.218, -4.321)
H24: at (-2.818, 5.076, 0.481)
H25: at (-5.158, 1.221, -0.835)
H26: at (-2.524, 0.273, -2.834)
H27: at (-5.517, 5.297, -3.318)
H28: at (-2.881, 4.272, -5.282)
H29: at (-0.961, 0.933, 2.584)
H30: at (-1.514, -3.304, 4.324)

**C=C(C)C/C(=N\O)C(F)F**

Bonds of each atom but hydrogen, with their lengths:
C1: C2 2.520, H11 2.043, H12 2.043
C2: C1 2.520, C3 2.831, C4 2.857
C3: C2 2.831, H13 2.060, H14 2.063, H15 2.055
C4: C2 2.857, C5 2.834, H16 2.060, H17 2.059
C5: C4 2.834, N6 2.415, C8 2.831
N6: C5 2.415, O7 2.632
O7: N6 2.632, H18 1.813
C8: C5 2.831, F9 2.572, F10 2.565, H19 2.053
F9: C8 2.572
F10: C8 2.565

C5=N6 E: C8 and O7 on opposite sides

C1: at (-3.669, -2.550, 0.800)
C2: at (-2.178, -0.902, -0.387)
C3: at (-3.103, 1.617, -1.289)
C4: at (0.559, -1.528, -0.913)
C5: at (2.363, 0.298, 0.289)
N6: at (3.374, 2.244, -0.722)
O7: at (2.595, 2.590, -3.212)
C8: at (3.200, -0.097, 2.964)
F9: at (4.265, -2.426, 3.199)
F10: at (1.179, -0.054, 4.543)
H11: at (-5.637, -2.124, 1.148)
H12: at (-2.962, -4.352, 1.454)
H13: at (-2.838, 1.806, -3.323)
H14: at (-2.039, 3.149, -0.408)
H15: at (-5.094, 1.867, -0.846)
H16: at (0.898, -1.500, -2.945)
H17: at (0.985, -3.414, -0.205)
H18: at (3.539, 4.055, -3.713)
H19: at (4.557, 1.320, 3.568)